Computed bond lengths and angles (gas phase, atoms numbered as in the SMILES, hydrogens last):

**C#CCC(=C=O)[N+](=O)[O-]**

bond	length (Å)
C1#C2	1.204
C2-C3	1.461
C3-C4	1.500
C4=C5	1.334
C5=O6	1.148
C4-N7	1.426
N7=O8	1.222
N7-O9	1.229

angle	value (degrees)
C1-C2-C3	177.5
C2-C3-C4	110.6
C3-C4-C5	125.3
C3-C4-N7	120.3
C5-C4-N7	114.4
C4-C5-O6	178.6
C4-N7-O8	116.9
C4-N7-O9	117.5
O8-N7-O9	125.6

**CO/C=C\CC1CCC1**

bond	length (Å)
C1-O2	1.416
O2-C3	1.363
C3=C4	1.333
C4-C5	1.497
C5-C6	1.519
C6-C7	1.546
C7-C8	1.544
C8-C9	1.545
C9-C6	1.545

angle	value (degrees)
C1-O2-C3	113.6
O2-C3-C4	122.3
C3-C4-C5	124.5
C4-C5-C6	111.8
C5-C6-C7	118.9
C5-C6-C9	118.2
C7-C6-C9	88.2
C6-C7-C8	88.3
C7-C8-C9	88.2
C8-C9-C6	88.3

**CN(/C=C\c1ccc(C#N)cc1)CCC#N**

bond	length (Å)
C1-N2	1.448
N2-C3	1.373
C3=C4	1.351
C4-C5	1.465
C5:C6	1.402
C6:C7	1.384
C7:C8	1.397
C8-C9	1.433
C9#N10	1.159
C8:C11	1.396
C11:C12	1.386
N2-C13	1.439
C13-C14	1.536
C14-C15	1.462
C15#N16	1.156
C12:C5	1.402

angle	value (degrees)
C1-N2-C3	123.1
C1-N2-C13	119.1
C3-N2-C13	117.8
N2-C3-C4	129.5
C3-C4-C5	128.6
C4-C5-C6	119.8
C4-C5-C12	121.9
C6-C5-C12	118.2
C5-C6-C7	121.2
C6-C7-C8	119.8
C7-C8-C9	119.9
C7-C8-C11	119.8
C9-C8-C11	120.2
C8-C9-N10	179.6

**C[C@H]1CC[C@H](C[C@H](C[C@H]2CCCC[C@H]2[C@@H](C)CCl)C(N)=O)C1**

bond	length (Å)
C1-C2	1.523
C2-C3	1.550
C3-C4	1.530
C4-C5	1.529
C5-C6	1.521
C6-C7	1.541
C7-C8	1.528
C8-C9	1.531
C9-C10	1.536
C10-C11	1.525
C11-C12	1.524
C12-C13	1.524
C13-C14	1.531
C14-C15	1.543
C15-C16	1.532
C15-C17	1.519
C17-Cl18	1.792
C7-C19	1.525
C19-N20	1.362
C19=O21	1.217
C5-C22	1.530
C22-C2	1.543
C14-C9	1.545

angle	value (degrees)
C1-C2-C3	111.9
C1-C2-C22	112.1
C3-C2-C22	104.7
C2-C3-C4	106.0
C3-C4-C5	102.7
C4-C5-C6	117.2
C4-C5-C22	101.9
C6-C5-C22	112.6
C5-C6-C7	116.3
C6-C7-C8	113.8
C6-C7-C19	111.9
C8-C7-C19	109.2
C7-C8-C9	115.1
C8-C9-C10	113.0

**C#CCCC[C@H](Cl)C(=C)C**

bond	length (Å)
C1#C2	1.206
C2-C3	1.462
C3-C4	1.531
C4-C5	1.523
C5-C6	1.520
C6-Cl7	1.809
C6-C8	1.501
C8=C9	1.335
C8-C10	1.498

angle	value (degrees)
C1-C2-C3	178.0
C2-C3-C4	112.2
C3-C4-C5	112.2
C4-C5-C6	111.7
C5-C6-Cl7	108.4
C5-C6-C8	114.1
Cl7-C6-C8	109.2
C6-C8-C9	119.5
C6-C8-C10	117.6
C9-C8-C10	122.9

**O=C/C=C/C=C\C1CCC1**

bond	length (Å)
O1=C2	1.213
C2-C3	1.461
C3=C4	1.346
C4-C5	1.447
C5=C6	1.346
C6-C7	1.483
C7-C8	1.552
C8-C9	1.543
C9-C10	1.543
C10-C7	1.552

angle	value (degrees)
O1-C2-C3	124.3
C2-C3-C4	120.4
C3-C4-C5	123.8
C4-C5-C6	125.6
C5-C6-C7	127.8
C6-C7-C8	118.0
C6-C7-C10	118.1
C8-C7-C10	87.3
C7-C8-C9	88.5
C8-C9-C10	88.0
C9-C10-C7	88.5